## Isomers, computed (isolated molecules, 298.15 K)

### C11H10N2O2 (±1 kJ/mol)

isomer,ΔH relative to the lowest isomer listed (kJ/mol)
C#CC[N@]1C[C@@H]1c1ccc([N+](=O)[O-])cc1,18.5
C#CC[N@]1C[C@H]1c1ccc([N+](=O)[O-])cc1,0.0

### C12H14ClNO (±1 kJ/mol)

isomer,ΔH relative to the lowest isomer listed (kJ/mol)
C=C[C@H](CCl)O/C=C/c1ccc(N)cc1,3.5
C=C[C@H](CCl)O/C=C\c1ccc(N)cc1,0.0

### C13H14N4O2S (±1.3 kJ/mol)

isomer,ΔH relative to the lowest isomer listed (kJ/mol)
N#Cc1ccc(C(=O)N[C@]23OCC[C@@H]2CNCS3)nc1,23.8
N#Cc1ccc(C(=O)N[C@]23OCC[C@H]2CNCS3)nc1,0.0

### C12H16 (±0.9 kJ/mol)

isomer,ΔH relative to the lowest isomer listed (kJ/mol)
C[C@H]1CCC[C@H]1c1ccccc1,6.8
C[C@H]1CCC[C@@H]1c1ccccc1,0.0

### C4H6BNO2 (±1.5 kJ/mol)

isomer,ΔH relative to the lowest isomer listed (kJ/mol)
C#CCC(=N)B(O)O,158.1
N#CC/C=C/B(O)O,18.8
C/C(=C/C#N)B(O)O,2.3
C/C(C#N)=C/B(O)O,0.0

### C11H19NS (±1 kJ/mol)

isomer,ΔH relative to the lowest isomer listed (kJ/mol)
C(=N/C1CCCCC1)/[C@H]1CCSC1,18.0
C(=N\C1CCCCC1)/[C@H]1CCSC1,0.0

### C8H13NO3S (±2 kJ/mol)

isomer,ΔH relative to the lowest isomer listed (kJ/mol)
C=C[C@H](OC/C=C/[S@@](C)=O)C(N)=O,258.5
COC(=O)[C@]12C[C@H](SC)N[C@@]1(C)O2,153.6
CC(C)(CS(N)(=O)=O)c1ccoc1,137.8
C=CN1CC[C@H](S(C)(=O)=O)CC1=O,110.7
CC(=O)N[C@H]1CCC=C1S(C)(=O)=O,96.9
CC(=O)NCOC(=O)[C@H]1C[C@H](C)S1,47.6
CSN1CC[C@H](OC(C)=O)CC1=O,37.5
O=C(CS)[C@H]1CCCCN1C(=O)O,0.0

### C9H13N (±0.8 kJ/mol)

isomer,ΔH relative to the lowest isomer listed (kJ/mol)
C=C[C@H](C)N/C=C/C#CC,9.3
C=C[C@H](C)N/C=C\C#CC,0.0